# Reaction thermochemistry (computed, isolated molecules, 298.15 K, from a machine-learned potential, ±0.03 eV)

reaction	heat of reaction (eV)	Gibbs energy of reaction (eV)
O=C1OC(CO)CC1S + chlorine, ClCl -> O=C1OC(C(O)Cl)CC1S + hydrogen chloride, Cl	-1.402	-1.359
O=C1OC(Cl)CC1O + water, O -> O=C1OC(O)CC1O + hydrogen chloride, Cl	-0.102	-0.076
O=C1OC(F)CC1CO + chlorine, ClCl -> O=C1OC(F)C(Cl)C1CO + hydrogen chloride, Cl	-1.120	-1.084
O=C1OC(F)CC1F + chlorine, ClCl -> O=C1OC(F)C(Cl)C1F + hydrogen chloride, Cl	-1.052	-1.020
O=C1OC(O)CC1CO + methane, C -> CC1CC(O)OC1=O + methanol, CO	0.306	0.198
O=C1OC(O)CC1F + chlorine, ClCl -> O=C1OC(O)C(Cl)C1F + hydrogen chloride, Cl	-1.083	-1.053
O=C1OC(S)CC1Br -> O=C1C=CC(S)O1 + hydrogen bromide, Br	0.452	-0.009
O=C1OC(S)CC1Cl + chlorine, ClCl -> O=C1OC(S)CC1(Cl)Cl + hydrogen chloride, Cl	-1.066	-1.033
O=C1OC(S)CC1O -> O=C1CC(S)OC1=O + hydrogen, [H][H]	1.027	0.638
O=CC1CC(S)OC1=O + hydroxylamine, NO -> O=C1OC(S)CC1C=NO + water, O	-0.572	-0.498
O=CC1CCC(=O)O1 + hydrogen, [H][H] -> O=C1CCC(CO)O1	-0.946	-0.551
C#CC(=O)CC(=O)O + water, O -> C#CC(O)(O)CC(=O)O	-0.364	0.168